# Enthalpies of isomers of C8H7NO5 (calculated, isolated molecules, 298.15 K, ±0.03 eV)

isomer	ΔH relative to the lowest isomer listed (eV)
O=C(OO)c1cccc(C[N+](=O)[O-])c1	1.423
O=C1OC[C@@H](c2ccco2)[C@@H]1[N+](=O)[O-]	0.000